# Isomers (calculated, isolated molecules, 298.15 K)

## C7H15FN2O3S3 (±0.3 kcal/mol)

isomer: relative enthalpy (kcal/mol)
C[C@H](OC[C@H](F)[C@@]1(S)NCCS1)S(N)(=O)=O: 0.0
C[C@H](OC[C@H](F)[C@]1(S)NCCS1)S(N)(=O)=O: 3.3
C[C@H](OC[C@@H](F)[C@@]1(S)NCCS1)S(N)(=O)=O: 4.1
C[C@H](OC[C@@H](F)[C@]1(S)NCCS1)S(N)(=O)=O: 5.4

## C13H11FO3 (±0.7 kcal/mol)

O=C(O)[C@H](Cc1ccco1)c1ccc(F)cc1: 0.0
O=C(Cc1ccco1)OCc1ccc(F)cc1: 11.6

## C6H9NO2 (±0.19 kcal/mol)

OC/N=C/C=C/[C@H]1CO1: 0.0
OC/N=C/C=C\[C@H]1CO1: 2.0
OC/N=C\C=C\[C@H]1CO1: 2.9
OC/N=C\C=C/[C@H]1CO1: 4.8